**Geometry of COc1c(/C=N/[C@H]2C[C@@H](NN)NO2)cccc1CO/C=N\O, C13H19N5O4 (calculated, gas phase, Å, at the energy minimum)**

41
COc1c(/C=N/[C@H]2C[C@@H](NN)NO2)cccc1CO/C=N\O
C -0.80 -0.83 2.24
O 0.39 -0.97 1.45
C 0.98 0.23 1.15
C 0.46 1.07 0.16
C -0.71 0.63 -0.62
N -1.30 1.43 -1.42
C -2.43 0.94 -2.18
C -2.19 1.07 -3.68
C -1.71 -0.33 -4.06
N -0.28 -0.44 -3.91
N 0.20 -1.78 -3.93
N -2.47 -1.21 -3.16
O -2.72 -0.44 -1.96
C 1.10 2.28 -0.12
C 2.25 2.64 0.57
C 2.77 1.79 1.54
C 2.15 0.58 1.83
C 2.73 -0.36 2.84
O 1.86 -0.49 3.97
C 1.49 -1.74 4.28
N 0.64 -2.03 5.18
O 0.12 -0.87 5.78
H -0.57 -0.31 3.17
H -1.57 -0.29 1.69
H -1.14 -1.84 2.45
H -1.03 -0.40 -0.51
H -3.29 1.51 -1.85
H -1.46 1.84 -3.91
H -3.12 1.29 -4.20
H -1.97 -0.62 -5.08
H 0.02 -0.03 -3.03
H -0.51 -2.40 -3.53
H 0.34 -2.04 -4.89
H -3.39 -1.33 -3.56
H 0.69 2.91 -0.89
H 2.74 3.58 0.35
H 3.68 2.06 2.07
H 3.69 0.03 3.21
H 2.90 -1.34 2.40
H 1.94 -2.56 3.74
H -0.49 -1.24 6.42

Rotational constants (GHz): 0.497, 0.137, 0.125